Computed forces (±0.2 kcal/mol/Å), one bond to hydrogen stretched or pressed. Atoms in the order of the SMILES, hydrogens last

molecule,bond,relaxed length (Å),length (Å),"force on H, away from its neighbour (kcal/mol/Å)",energy above the relaxed shape (kcal/mol)
C#CCCOCOCP(C)C,C4–H15,1.093,1.312,-87.8,11.8
O/C(=C\OC(F)(F)F)CCF,C3–H13,1.076,0.947,158.9,9.0